**Computed electron affinities of radicals (isolated molecules, 298.15 K, from a machine-learned potential, ±0.4 kcal/mol)**

radical: anion; electron affinity (kcal/mol)
[O]C1CCCN1: [O-]C1CCCN1; 47.3
OC1CCC[N]1: OC1CCC[N-]1; 27.7
[O]C1CCCNC1: [O-]C1CCCNC1; 47.1
OC1CCC[N]C1: OC1CCC[N-]C1; 28.4
[O]C1CCCOC1: [O-]C1CCCOC1; 48.4
[O]C1CCCSCC1: [O-]C1CCCSCC1; 50.6
[O]C1CCNN1: [O-]C1CCNN1; 50.7
OC1CC[N]N1: OC1CC[N-]N1; 8.4
OC1CCN[N]1: OC1CCN[N-]1; 12.9
[O]C1CNCSC1: [O-]C1CNCSC1; 51.9
[O]C1COCSC1: [O-]C1COCSC1; 56.6
[O]C1CSC1Cl: [O-]C1CSC1Cl; 65.1
[O]C1NCCO1: [O-]C1NCCO1; 58.5
OC1[N]CCO1: OC1[N-]CCO1; 37.5
[O]CC(F)c1ncsn1: [O-]CC(F)c1ncsn1; 53.5